# Conformers of COCc1ccc(C2CCC2)cc1 (computed, isolated molecules, atoms numbered as in the SMILES, hydrogens last, machine-learned potential, ±0.1 kcal/mol)

conformer  shape                                                 energy above the lowest (kcal/mol)
1          C1-O2-C3-C4 68°; O2-C3-C4-C5 47°; C6-C7-C8-C9 -52°    0.00
2          C1-O2-C3-C4 68°; O2-C3-C4-C5 -132°; C6-C7-C8-C9 143°  0.18
3          C1-O2-C3-C4 69°; O2-C3-C4-C5 48°; C6-C7-C8-C9 144°    0.21
4          C1-O2-C3-C4 179°; O2-C3-C4-C5 140°; C6-C7-C8-C9 -54°  0.72
5          C1-O2-C3-C4 68°; O2-C3-C4-C5 48°; C6-C7-C8-C9 166°    1.55